**Reaction enthalpies from bond strengths (calculated, gas phase, 298.15 K, bond dissociation enthalpies in kcal/mol, machine-learned potential, ±0.6 kcal/mol)**

N#CC1CCN(C(F)(F)F)C(=O)C1 + N -> NC(F)(F)F + N#CC1CCNC(=O)C1: ΔH -6.9 kcal/mol
  broken: C-N in N#CC1CCN(C(F)(F)F)C(=O)C1 98.8, N-H in N 107.2
  formed: C-N in NC(F)(F)F 104.3, N-H in N#CC1CCNC(=O)C1 108.6